Distorted molecules: computed positions (Å) and forces (eV/Å, ±0.009); atoms in the order of the SMILES, hydrogens last

## C=C/C=C\[C@H](CCl)OC=C

Energy above the relaxed shape: 10.65 eV

{"atoms": ["C", "C", "C", "C", "C", "C", "Cl", "O", "C", "C", "H", "H", "H", "H", "H", "H", "H", "H", "H", "H", "H"],
 "positions": [[-2.27, -0.28, -2.15], [-1.54, 0.14, -1.5], [0.0, -0.17, -1.6], [0.84, 0.0, -0.72], [0.65, 0.56, 0.79], [0.83, 2.13, 0.96], [-0.02, 3.26, 0.12], [1.6, -0.15, 1.59], [0.96, -1.39, 2.23], [-0.15, -2.03, 1.48], [-3.15, -0.15, -2.29], [-2.11, -0.72, -3.4], [-1.91, 0.59, -0.66], [0.3, -0.43, -2.54], [1.99, -0.18, -0.99], [-0.48, 0.59, 1.11], [2.26, 2.25, 0.63], [0.88, 2.36, 2.04], [1.76, -1.62, 3.0], [-0.7, -1.62, 0.79], [-0.03, -2.99, 2.11]],
 "forces": [[-11.81, -13.92, -24.28], [24.02, 9.19, 18.14], [-7.08, 1.11, -2.51], [6.89, 1.93, 6.49], [-1.48, 1.07, -2.11], [7.84, -2.78, 1.46], [-1.83, 1.31, -1.62], [-3.02, -0.79, 1.69], [-0.7, 2.07, -5.24], [8.78, -2.0, 9.98], [-11.17, 1.62, -0.01], [0.76, 0.46, 3.38], [-0.12, 1.59, 2.54], [0.43, -0.94, -2.4], [-2.47, 0.34, 0.9], [1.74, -1.51, -0.21], [-3.89, -0.07, 0.85], [-0.32, -0.28, -0.74], [-1.72, -0.71, -0.88], [-2.82, 1.61, -3.57], [-2.02, 0.71, -1.87]]}

## CS(=O)(=O)[C@H](O)CC(=O)O

Energy above the relaxed shape: 1.65 eV

{"atoms": ["C", "S", "O", "O", "C", "O", "C", "C", "O", "O", "H", "H", "H", "H", "H", "H", "H", "H"],
 "positions": [[0.33, -2.52, 0.19], [-0.37, -1.2, -0.52], [-1.55, -0.82, 0.14], [-0.35, -1.38, -1.95], [0.86, 0.05, -0.1], [1.31, 0.11, 1.14], [0.31, 1.53, -0.64], [-0.79, 1.93, 0.28], [-0.68, 1.87, 1.53], [-1.87, 2.48, -0.33], [1.32, -2.91, -0.27], [0.53, -2.48, 1.31], [-0.32, -3.4, 0.07], [1.83, -0.15, -0.8], [0.65, 0.6, 1.63], [1.14, 2.12, -0.57], [-0.05, 1.3, -1.57], [-2.39, 2.79, 0.3]],
 "forces": [[2.74, -5.18, 2.25], [1.28, 2.35, -1.88], [-1.7, 0.11, 0.82], [-0.11, 0.04, 0.43], [2.16, 1.86, -4.68], [0.49, -0.73, 1.81], [-0.93, -4.13, 2.81], [-0.28, 0.97, 2.85], [-0.53, 0.2, -3.3], [5.02, -2.83, -4.06], [-1.56, 1.32, 0.4], [-0.45, 0.66, -1.44], [-0.14, 0.56, -0.1], [-2.34, 0.17, 1.22], [-0.48, 0.55, 0.89], [1.74, 1.71, -0.02], [-0.8, 0.15, -2.79], [-4.11, 2.23, 4.78]]}

## C=C[C@H](OC/C=C\CC)OC(F)(F)F

Energy above the relaxed shape: 0.57 eV

{"atoms": ["C", "C", "C", "O", "C", "C", "C", "C", "C", "O", "C", "F", "F", "F", "H", "H", "H", "H", "H", "H", "H", "H", "H", "H", "H", "H", "H"],
 "positions": [[1.07, -2.8, -2.28], [0.63, -1.55, -2.33], [-0.17, -0.91, -1.24], [-0.59, -1.84, -0.33], [-0.92, -1.29, 0.96], [0.32, -0.99, 1.73], [0.68, 0.19, 2.25], [-0.05, 1.49, 2.2], [0.74, 2.68, 1.51], [-1.36, -0.31, -1.85], [-1.36, 1.01, -1.97], [-0.28, 1.47, -2.63], [-1.36, 1.65, -0.78], [-2.44, 1.38, -2.63], [1.65, -3.21, -3.09], [0.85, -3.43, -1.43], [0.84, -0.9, -3.17], [0.39, -0.1, -0.76], [-1.57, -0.42, 0.83], [-1.5, -2.08, 1.44], [0.98, -1.84, 1.86], [1.63, 0.22, 2.78], [-0.27, 1.81, 3.22], [-1.0, 1.39, 1.68], [0.28, 3.53, 1.52], [1.0, 2.3, 0.48], [1.75, 2.69, 2.02]],
 "forces": [[0.01, -0.06, 0.01], [-0.01, 0.03, 0.01], [0.01, 0.03, -0.01], [0.0, 0.0, 0.02], [-0.02, 0.0, -0.04], [-0.01, 0.02, 0.0], [0.24, 0.39, -0.18], [-0.29, 1.16, -0.21], [4.86, -8.23, -0.26], [0.01, -0.03, 0.02], [0.04, 0.01, -0.02], [-0.01, -0.01, 0.01], [0.0, 0.01, 0.01], [-0.03, 0.01, -0.02], [-0.01, 0.01, 0.0], [0.01, 0.02, -0.02], [0.0, 0.0, 0.0], [0.0, -0.01, -0.01], [0.01, 0.01, 0.0], [-0.01, 0.0, 0.0], [-0.01, 0.0, 0.02], [0.02, -0.02, 0.01], [-0.06, -0.11, 0.04], [-0.04, -0.1, 0.07], [-2.94, 5.4, 0.05], [-0.52, 0.92, 0.95], [-1.22, 0.56, -0.46]]}

## N=CCc1ccncc1

Energy above the relaxed shape: 3.90 eV

{"atoms": ["N", "C", "C", "C", "C", "C", "N", "C", "C", "H", "H", "H", "H", "H", "H", "H", "H"],
 "positions": [[1.01, 0.51, 2.98], [0.03, 0.35, 2.29], [-0.09, -0.87, 1.19], [-0.17, -0.39, -0.08], [-1.29, -0.59, -0.99], [-1.26, -0.02, -2.24], [-0.08, 0.37, -2.75], [0.87, 0.47, -2.05], [1.08, 0.08, -0.81], [0.93, 1.31, 3.46], [-0.74, 1.07, 2.13], [0.71, -1.44, 1.53], [-1.05, -1.45, 1.58], [-2.22, -0.97, -0.39], [-2.02, 0.02, -2.84], [1.99, 0.81, -2.63], [1.98, 0.0, -0.09]],
 "forces": [[3.78, -3.37, 0.47], [-3.32, -1.81, -5.16], [-3.47, 0.01, 7.87], [2.06, 1.01, -8.53], [-0.9, 0.74, 4.14], [4.57, -1.09, 2.82], [-8.63, 0.4, -5.51], [12.57, 2.02, -0.17], [-2.26, -2.36, 8.1], [-0.07, 3.81, 2.56], [-0.8, 0.5, 0.3], [2.04, -1.48, -0.16], [1.64, 1.02, -1.11], [1.28, 0.54, -1.73], [-4.33, 0.01, -3.25], [-3.04, -0.67, 1.42], [-1.11, 0.73, -2.06]]}